Bond dissociation enthalpy by substituent, calculated (isolated molecules, 298.15 K, ±2 kJ/mol):

substituent	molecule	product	bond dissociation enthalpy (kJ/mol)
carboxy	COCCC(CO)C(=O)O	[CH2]COC + O=C(O)[CH]CO	355
hydroxy	COCCC(O)CO	[CH2]COC + O[CH]CO	373
aminomethyl	COCCC(CN)CO	[CH2]COC + NC[CH]CO	377
H	COCCCCO	[CH2]COC + [CH2]CO	385
methylsulfonyl	COCCC(CO)S(C)(=O)=O	[CH2]COC + CS(=O)(=O)[CH]CO	388